# Computed geometry (gas phase, Å, at the energy minimum)

## COc1ccc([C@H]2CC[C@H](CF)C2=O)cc1, C13H15FO2

31
COc1ccc([C@H]2CC[C@H](CF)C2=O)cc1 C13H15FO2
C -4.233 2.489 2.425
C -2.624 -0.085 0.446
C 1.254 -0.333 -1.622
H -1.750 2.688 2.204
C -1.661 1.802 1.595
H -3.505 -0.650 0.176
C -1.369 -0.461 0.011
H 1.994 -1.406 1.468
C 2.758 -1.887 -0.540
H 0.844 -2.229 0.419
H -5.297 2.547 2.626
C -2.777 1.052 1.244
H 0.463 1.998 1.418
F 4.043 -0.190 -2.540
H 1.858 0.623 0.139
C 3.186 -1.189 -2.988
C 1.649 -1.490 0.440
H -1.273 -1.338 -0.617
H -3.911 3.392 1.904
H 3.029 -2.938 -0.471
H 3.797 -2.055 -3.240
H -3.690 2.401 3.368
C 1.127 -0.156 -0.109
C -0.400 1.405 1.144
H 1.542 -2.316 -2.280
O -4.051 1.341 1.621
C 2.187 -1.512 -1.907
C -0.230 0.276 0.357
H 2.679 -0.815 -3.876
O 0.710 0.329 -2.468
H 3.651 -1.292 -0.348

Rotational constants (GHz): 1.653, 0.217, 0.214

## COc1ccc([C@H]2CC[C@@H](CF)C2=O)cc1, C13H15FO2

31
COc1ccc([C@H]2CC[C@@H](CF)C2=O)cc1 C13H15FO2
H 1.622 -0.236 0.437
C 0.760 3.236 -0.714
H -2.288 -3.153 -0.354
O 0.012 -4.402 0.417
H -1.555 1.413 -0.739
C -0.457 -0.303 -0.124
C -0.451 2.011 1.005
C -0.586 1.182 -0.279
H -0.723 -6.268 0.430
C -0.137 3.431 0.514
C 2.240 3.353 -0.433
H 2.820 3.069 -1.309
H -2.483 -0.733 -0.655
H 2.505 4.360 -0.113
C -0.211 -3.075 0.221
H -1.060 3.933 0.221
H -1.454 -5.219 -0.804
H 0.535 3.935 -1.523
C -1.427 -2.530 -0.173
C -1.088 -5.267 0.223
O 0.977 1.300 -2.155
F 2.589 2.487 0.602
H 0.381 1.626 1.594
C 0.450 1.817 -1.204
H -1.350 1.963 1.617
C 0.761 -0.871 0.270
H 0.341 4.036 1.282
C -1.533 -1.148 -0.343
H -1.903 -5.028 0.909
H 1.825 -2.681 0.740
C 0.886 -2.237 0.440

Rotational constants (GHz): 1.363, 0.251, 0.239

## COc1ccc([C@H]2CC[C@H](Cl)C2=O)cc1, C12H13ClO2

28
COc1ccc([C@H]2CC[C@H](Cl)C2=O)cc1 C12H13ClO2
H -0.344 2.235 -0.534
Cl -4.705 -0.520 1.523
C -2.370 -1.434 -0.545
C -2.446 -1.922 0.909
H 2.596 -1.716 -0.383
C 2.504 0.415 -0.461
C -0.287 0.096 -0.472
O -2.217 1.598 1.346
H -2.210 0.647 -1.210
C 0.293 1.361 -0.512
O 3.862 0.464 -0.453
H 4.176 2.336 0.386
C -1.801 -0.016 -0.447
H -3.094 -2.783 1.046
H 5.528 1.579 -0.484
C 1.940 -0.858 -0.419
H -3.377 -1.390 -0.957
H -1.781 -2.088 -1.183
C -2.305 0.480 0.918
H 4.177 2.287 -1.395
H 2.082 2.531 -0.543
C 1.674 1.532 -0.508
H -1.449 -2.176 1.276
C 0.562 -1.011 -0.423
C 4.457 1.746 -0.489
C -2.927 -0.703 1.671
H 0.159 -2.013 -0.389
H -2.696 -0.676 2.730

Rotational constants (GHz): 1.645, 0.239, 0.222

## COc1ccc([C@H]2CC[C@@H](Cl)C2=O)cc1, C12H13ClO2

28
COc1ccc([C@H]2CC[C@@H](Cl)C2=O)cc1 C12H13ClO2
H -2.664 3.008 4.335
C 1.152 -0.190 -2.330
C 0.968 -2.213 -1.011
C 1.937 -1.315 -3.016
C 0.218 -0.919 -1.353
H 1.059 1.390 2.617
H 2.843 -0.977 -3.513
C -1.552 0.178 0.063
C 0.337 1.048 1.889
O 0.627 -3.047 -0.217
C 0.723 0.308 0.789
C -1.961 0.925 1.170
O -1.289 2.098 3.194
H 1.834 0.454 -1.774
H -2.299 -0.163 -0.641
C -2.646 2.425 3.421
H -3.051 3.020 2.601
H -0.673 -1.253 -1.896
H -3.008 1.147 1.301
H 0.605 0.430 -3.035
H 1.770 0.062 0.658
Cl 3.590 -1.740 -0.889
H -3.252 1.526 3.550
H 2.440 -3.318 -2.195
H 1.305 -1.814 -3.756
C -1.011 1.364 2.084
C -0.218 -0.136 -0.148
C 2.216 -2.300 -1.898

Rotational constants (GHz): 1.311, 0.258, 0.244

## COc1ccc([C@H]2CC[C@H](NC(C)=O)C2=O)cc1, C14H17NO3

35
COc1ccc([C@H]2CC[C@H](NC(C)=O)C2=O)cc1 C14H17NO3
N 2.956 -0.270 1.910
C -2.879 -0.888 -0.694
O -4.338 -1.353 -2.454
C -1.731 -0.312 -0.185
C 3.300 -0.383 3.223
H -2.547 0.080 -3.933
H -0.515 1.081 -3.007
H 3.403 -0.855 1.222
H -0.645 1.706 1.321
C 1.682 0.273 1.541
H 1.403 2.156 2.605
C 4.572 -1.141 3.506
H -3.904 -1.693 -4.455
H 0.890 -0.174 2.157
O 1.890 -0.928 -0.544
C 0.236 1.983 0.739
H -3.552 -1.451 -0.063
H 5.112 -1.417 2.603
H 2.361 2.269 1.121
C -2.334 -0.039 -2.882
C 0.402 1.011 -0.445
H 4.320 -2.040 4.064
C -4.671 -1.241 -3.824
H 0.098 3.009 0.407
O 2.621 0.108 4.108
H 5.209 -0.526 4.136
H 0.942 1.508 -1.256
C 1.371 -0.044 0.090
H -1.510 -0.433 0.869
C -1.177 0.532 -2.350
C 1.498 1.788 1.588
C -0.858 0.412 -1.005
C -3.188 -0.753 -2.050
H -5.605 -1.777 -3.949
H -4.809 -0.197 -4.112

Rotational constants (GHz): 1.217, 0.159, 0.157

## COc1ccc([C@H]2CC[C@@H](NC(C)=O)C2=O)cc1, C14H17NO3

35
COc1ccc([C@H]2CC[C@@H](NC(C)=O)C2=O)cc1 C14H17NO3
C 3.340 -3.501 -3.178
H -0.419 2.154 -0.001
H -5.859 2.116 1.059
C -3.738 2.104 1.051
C -1.550 1.182 1.544
H 3.966 -3.899 -2.377
H 1.689 1.380 -0.713
C 1.551 -1.862 0.226
C 2.587 -1.639 -1.934
H -5.133 2.586 -0.473
H 2.273 -3.518 -0.918
H 2.372 -4.004 -3.164
H -1.731 1.355 2.613
C 1.812 0.307 -0.741
C 2.152 -2.446 -0.886
C 1.375 -0.485 0.322
H 1.697 2.019 1.323
O 3.188 -2.100 -3.062
H 0.773 1.834 2.801
C -0.833 -0.151 1.415
H 3.824 -3.672 -4.133
C -5.060 1.888 0.359
N -2.796 1.145 0.837
H -0.719 3.193 1.401
H -3.067 0.251 0.460
H 1.026 -0.465 2.417
H 1.208 -2.498 1.030
C -0.489 2.179 1.089
O -1.380 -1.200 1.179
C 0.678 0.083 1.540
H -5.179 0.875 -0.020
O -3.508 3.089 1.731
H 2.755 0.355 -2.677
C 2.414 -0.258 -1.855
C 0.780 1.605 1.734

Rotational constants (GHz): 0.970, 0.178, 0.172